## Bonds broken and formed (calculated, isolated molecules, 298.15 K, bond dissociation enthalpies in kcal/mol, ±0.5 kcal/mol)

C#Cc1nc(C)cs1 + [H][H] (hydrogen) → C#C (acetylene) + Cc1cscn1
Broken: C-C in C#Cc1nc(C)cs1 136.6, H-H in [H][H] (hydrogen) 104.1
Formed: C-H in C#C (acetylene) 133.2, C-H in Cc1cscn1 111.3
ΔH = 240.7 - 244.5 = -3.8 kcal/mol

COS(=O)(=O)c1cccc(CF)c1 + C (methane) → CCc1cccc(S(=O)(=O)OC)c1 + F (hydrogen fluoride)
Broken: C-F in COS(=O)(=O)c1cccc(CF)c1 98.8, C-H in C (methane) 104.7
Formed: C-C in CCc1cccc(S(=O)(=O)OC)c1 78.1, F-H in F (hydrogen fluoride) 136.3
ΔH = 203.5 - 214.4 = -10.9 kcal/mol